## Bonds broken and formed (computed, isolated molecules, 298.15 K, bond dissociation enthalpies in kJ/mol, machine-learned potential, ±3 kJ/mol)

FC(F)(F)Oc1ccc(Oc2ccccc2)s1 + hydrogen chloride, Cl -> FC(F)(F)Oc1sc(Oc2ccccc2)cc1Cl + hydrogen, [H][H]: ΔH 76.2 kJ/mol
  broken: C-H in FC(F)(F)Oc1ccc(Oc2ccccc2)s1 491.9, Cl-H in hydrogen chloride, Cl 431.1
  formed: C-Cl in FC(F)(F)Oc1sc(Oc2ccccc2)cc1Cl 411.4, H-H in hydrogen, [H][H] 435.4

Fc1ccc(-c2ccc(C3CCC3)s2)cc1 + ammonia, N -> Nc1ccc(-c2ccc(F)cc2)s1 + cyclobutane, C1CCC1: ΔH 51.1 kJ/mol
  broken: C-C in Fc1ccc(-c2ccc(C3CCC3)s2)cc1 459.2, N-H in ammonia, N 448.6
  formed: C-N in Nc1ccc(-c2ccc(F)cc2)s1 439.1, C-H in cyclobutane, C1CCC1 417.6